**Reaction energies (calculated, isolated molecules, 298.15 K, machine-learned potential, ±0.6 kcal/mol)**

| reaction | type | reaction enthalpy (kcal/mol) |
| --- | --- | --- |
| CNc1ncoc1SC + chlorine (ClCl) = CNc1nc(Cl)oc1SC + hydrogen chloride (Cl) | chlorination of the aromatic ring | -26.5 |
| CNc1ncoc1SC + chlorine (ClCl) = CNc1ncoc1SCCl + hydrogen chloride (Cl) | chlorination of a saturated carbon | -27.5 |
| CNc1ncoc1SC + nitric acid (O[N+](=O)[O-]) = CNc1nc([N+](=O)[O-])oc1SC + water (O) | nitration of the aromatic ring with nitric acid | -20.5 |
| CNc1ncoc1SC + hydrogen peroxide (OO) = CNc1ncoc1S(C)=O + water (O) | oxidation of the sulfur atom with hydrogen peroxide | -48.1 |
| CNc1ncoc1SC + chlorine (ClCl) = CSc1ocnc1NCCl + hydrogen chloride (Cl) | chlorination of a saturated carbon | -32.9 |
| CNc1ncon1 + chlorine (ClCl) = ClCNc1ncon1 + hydrogen chloride (Cl) | chlorination of a saturated carbon | -30.1 |
| CNc1ncon1 + chlorine (ClCl) = CNc1noc(Cl)n1 + hydrogen chloride (Cl) | chlorination of the aromatic ring | -25.8 |
| CNc1ncon1 + nitric acid (O[N+](=O)[O-]) = CNc1noc([N+](=O)[O-])n1 + water (O) | nitration of the aromatic ring with nitric acid | -16.5 |
| CNc1nn(C)cc1C + nitric acid (O[N+](=O)[O-]) = CNc1nn(C)c([N+](=O)[O-])c1C + water (O) | nitration of the aromatic ring with nitric acid | -27.0 |
| CNc1nn(C)cc1C + chlorine (ClCl) = Cc1cn(C)nc1NCCl + hydrogen chloride (Cl) | chlorination of a saturated carbon | -32.1 |
| CNc1nn(C)cc1C + chlorine (ClCl) = CNc1nn(C)cc1CCl + hydrogen chloride (Cl) | chlorination of a saturated carbon | -29.5 |
| CNc1nn[nH]n1 + chlorine (ClCl) = ClCNc1nn[nH]n1 + hydrogen chloride (Cl) | chlorination of a saturated carbon | -30.9 |
| CNc1nnc(F)o1 + chlorine (ClCl) = Fc1nnc(NCCl)o1 + hydrogen chloride (Cl) | chlorination of a saturated carbon | -29.1 |
| CNc1nnc(F)s1 + chlorine (ClCl) = Fc1nnc(NCCl)s1 + hydrogen chloride (Cl) | chlorination of a saturated carbon | -29.8 |
| CNc1nnc(NO)o1 + chlorine (ClCl) = ONc1nnc(NCCl)o1 + hydrogen chloride (Cl) | chlorination of a saturated carbon | -29.0 |
| CNc1nnc(S)[nH]1 + chlorine (ClCl) = Sc1nnc(NCCl)[nH]1 + hydrogen chloride (Cl) | chlorination of a saturated carbon | -30.8 |
| CNc1nncc(O)n1 + chlorine (ClCl) = Oc1cnnc(NCCl)n1 + hydrogen chloride (Cl) | chlorination of a saturated carbon | -30.4 |
| CNc1nncc(O)n1 + chlorine (ClCl) = CNc1nnc(Cl)c(O)n1 + hydrogen chloride (Cl) | chlorination of the aromatic ring | -26.8 |
| CNc1nncc(O)n1 + nitric acid (O[N+](=O)[O-]) = CNc1nnc([N+](=O)[O-])c(O)n1 + water (O) | nitration of the aromatic ring with nitric acid | -27.7 |
| CNc1nocc1Cl + nitric acid (O[N+](=O)[O-]) = CNc1noc([N+](=O)[O-])c1Cl + water (O) | nitration of the aromatic ring with nitric acid | -19.8 |
| CNc1nocc1Cl + chlorine (ClCl) = ClCNc1nocc1Cl + hydrogen chloride (Cl) | chlorination of a saturated carbon | -28.6 |
| CNc1nocc1Cl + chlorine (ClCl) = CNc1noc(Cl)c1Cl + hydrogen chloride (Cl) | chlorination of the aromatic ring | -26.4 |
| CNc1nsc(S)n1 + chlorine (ClCl) = Sc1nc(NCCl)ns1 + hydrogen chloride (Cl) | chlorination of a saturated carbon | -30.6 |
| CNc1onnc1F + chlorine (ClCl) = Fc1nnoc1NCCl + hydrogen chloride (Cl) | chlorination of a saturated carbon | -29.6 |